# Reaction thermochemistry, computed (gas phase, 298.15 K, ±0.7 kcal/mol)

reaction	reaction enthalpy (kcal/mol)	Gibbs energy of reaction (kcal/mol)	log10 K
CC(=O)c1cncc(C(F)(F)F)c1 + hydrogen cyanide (C#N) → CC(O)(C#N)c1cncc(C(F)(F)F)c1	-6.7	4.8	-3.5
CN(C)CNC(=O)CC=[N+]=[N-] + methane (C) → diazomethane (C=[N+]=[N-]) + CCC(=O)NCN(C)C	3.0	1.3	-0.9